**Calculated conformers (gas phase, atoms numbered as in the SMILES, hydrogens last, from a machine-learned potential, ±0.004 eV)**

**CC[C@H]1CC[C@H](C(=O)c2nc[nH]n2)NC1**

{"conformer": "1", "shape": "C1-C2-C3-C4 65°; C5-C6-C7-O8 -97°; C6-C7-C9-N10 4°; C2 on C3 equatorial; C7 on C6 equatorial", "delta_e_ev": 0.000}
{"conformer": "2", "shape": "C1-C2-C3-C4 174°; C5-C6-C7-O8 -98°; C6-C7-C9-N10 5°; C2 on C3 equatorial; C7 on C6 equatorial", "delta_e_ev": 0.003}
{"conformer": "3", "shape": "C1-C2-C3-C4 173°; C5-C6-C7-O8 1°; C6-C7-C9-N10 -2°; C2 on C3 equatorial; C7 on C6 equatorial; hydrogen bond N14-H···N10 2.22 Å", "delta_e_ev": 0.025}
{"conformer": "4", "shape": "C1-C2-C3-C4 176°; C5-C6-C7-O8 -120°; C6-C7-C9-N10 -167°; C2 on C3 equatorial; C7 on C6 equatorial", "delta_e_ev": 0.047}
{"conformer": "5", "shape": "C1-C2-C3-C4 -60°; C5-C6-C7-O8 -95°; C6-C7-C9-N10 -173°; C2 on C3 equatorial; C7 on C6 equatorial", "delta_e_ev": 0.055}

**CC[C@H]1CC[C@@H](C(=O)c2nc[nH]n2)NC1**

{"conformer": "1", "shape": "C1-C2-C3-C4 65°; C5-C6-C7-O8 105°; C6-C7-C9-N10 -10°; C2 on C3 equatorial; C7 on C6 axial", "delta_e_ev": 0.000}
{"conformer": "2", "shape": "C1-C2-C3-C4 174°; C5-C6-C7-O8 102°; C6-C7-C9-N10 170°; C2 on C3 equatorial; C7 on C6 axial", "delta_e_ev": 0.012}
{"conformer": "3", "shape": "C1-C2-C3-C4 -59°; C5-C6-C7-O8 102°; C6-C7-C9-N10 170°; C2 on C3 equatorial; C7 on C6 axial", "delta_e_ev": 0.053}
{"conformer": "4", "shape": "C1-C2-C3-C4 58°; C5-C6-C7-O8 102°; C6-C7-C9-N10 172°; hydrogen bond N14-H···O8 2.16 Å", "delta_e_ev": 0.065}
{"conformer": "5", "shape": "C1-C2-C3-C4 60°; C5-C6-C7-O8 104°; C6-C7-C9-N10 -6°; hydrogen bond N14-H···O8 2.15 Å", "delta_e_ev": 0.074}

**C=C/C=N/OC(=O)Cc1ccc(Cl)cc1**

{"conformer": "1", "shape": "C1-C2-C3-N4 -180°; C3-N4-O5-C6 -173°; N4-O5-C6-O7 -178°; O5-C6-C8-C9 76°; C6-C8-C9-C10 -119°", "delta_e_ev": 0.000}
{"conformer": "2", "shape": "C1-C2-C3-N4 180°; C3-N4-O5-C6 177°; N4-O5-C6-O7 1°; O5-C6-C8-C9 90°; C6-C8-C9-C10 -110°", "delta_e_ev": 0.009}
{"conformer": "3", "shape": "C1-C2-C3-N4 180°; C3-N4-O5-C6 -178°; N4-O5-C6-O7 4°; O5-C6-C8-C9 90°; C6-C8-C9-C10 -117°", "delta_e_ev": 0.009}

**C[C@H](N)c1cc([N+](=O)[O-])on1**

{"conformer": "1", "shape": "C1-C2-N3-H16 53°; C1-C2-C4-C5 69°; C5-C6-N7-O8 179°", "delta_e_ev": 0.000}
{"conformer": "2", "shape": "C1-C2-N3-H16 66°; C1-C2-C4-C5 162°; C5-C6-N7-O8 179°", "delta_e_ev": 0.025}
{"conformer": "3", "shape": "C1-C2-N3-H16 -63°; C1-C2-C4-C5 -60°; C5-C6-N7-O8 0°", "delta_e_ev": 0.032}
{"conformer": "4", "shape": "C1-C2-N3-H16 -61°; C1-C2-C4-C5 56°; C5-C6-N7-O8 179°", "delta_e_ev": 0.037}